**Reaction enthalpies from bond strengths (computed, isolated molecules, 298.15 K, bond dissociation enthalpies in kcal/mol, machine-learned potential, ±0.5 kcal/mol)**

CC=C[Si](C)(C)C + ClCl → C[Si](C)(C)C=CCl + CCl
Broken: C-C in CC=C[Si](C)(C)C 98.2, Cl-Cl in ClCl 57.8
Formed: C-Cl in C[Si](C)(C)C=CCl 92.6, C-Cl in CCl 83.6
ΔH = 156.0 - 176.2 = -20.2 kcal/mol

CC(O)CCN + S → CS + NCCCO
Broken: C-C in CC(O)CCN 85.4, S-H in S 90.9
Formed: C-S in CS 74.4, C-H in NCCCO 92.9
ΔH = 176.3 - 167.3 = 9.0 kcal/mol